# Heats of reaction (calculated, gas phase, 298.15 K, from a machine-learned potential, ±0.03 eV)

{"reaction": "CCc1cocc1C(C)C + ClCl ⇌ CCc1coc(Cl)c1C(C)C + Cl", "type": "chlorination of the aromatic ring", "heat_of_reaction_ev": -1.172, "delta_g_ev": -1.141}
{"reaction": "CCc1cocc1C(C)C + C ⇌ CC + CCc1cocc1CC", "type": "exchange of groups with methane", "heat_of_reaction_ev": 0.176, "delta_g_ev": 0.122}